Computed conformers (gas phase, atoms numbered as in the SMILES, hydrogens last, from a machine-learned potential, ±0.1 kcal/mol)

CCNc1cccc(C=O)c1

| conformer | shape | energy above the lowest (kcal/mol) |
| --- | --- | --- |
| 1 | C1-C2-N3-C4 -174°; C2-N3-C4-C5 166°; C7-C8-C9-O10 -180° | 0.00 |
| 2 | C1-C2-N3-C4 173°; C2-N3-C4-C5 18°; C7-C8-C9-O10 -178° | 0.31 |
| 3 | C1-C2-N3-C4 -65°; C2-N3-C4-C5 -23°; C7-C8-C9-O10 179° | 0.78 |
| 4 | C1-C2-N3-C4 -66°; C2-N3-C4-C5 160°; C7-C8-C9-O10 1° | 1.19 |
| 5 | C1-C2-N3-C4 -89°; C2-N3-C4-C5 15°; C7-C8-C9-O10 -180° | 1.21 |

CCNc1cccc(CC)c1

| conformer | shape | energy above the lowest (kcal/mol) |
| --- | --- | --- |
| 1 | C1-C2-N3-C4 173°; C2-N3-C4-C5 -163°; C7-C8-C9-C10 -90° | 0.00 |
| 2 | C1-C2-N3-C4 171°; C2-N3-C4-C5 -163°; C7-C8-C9-C10 98° | 0.01 |
| 3 | C1-C2-N3-C4 -173°; C2-N3-C4-C5 -19°; C7-C8-C9-C10 -89° | 0.02 |
| 4 | C1-C2-N3-C4 -65°; C2-N3-C4-C5 159°; C7-C8-C9-C10 88° | 0.50 |
| 5 | C1-C2-N3-C4 -65°; C2-N3-C4-C5 -24°; C7-C8-C9-C10 -90° | 0.51 |

CCNc1cccc(Cl)c1

| conformer | shape | energy above the lowest (kcal/mol) |
| --- | --- | --- |
| 1 | C1-C2-N3-C4 175°; C2-N3-C4-C5 -164° | 0.00 |
| 2 | C1-C2-N3-C4 173°; C2-N3-C4-C5 18° | 0.12 |
| 3 | C1-C2-N3-C4 66°; C2-N3-C4-C5 -161° | 0.47 |
| 4 | C1-C2-N3-C4 -66°; C2-N3-C4-C5 -22° | 0.61 |
| 5 | C1-C2-N3-C4 -89°; C2-N3-C4-C5 -166° | 0.87 |

CCNc1cccc(N)c1

| conformer | shape | energy above the lowest (kcal/mol) |
| --- | --- | --- |
| 1 | C1-C2-N3-C4 -172°; C2-N3-C4-C5 163°; C7-C8-N9-H20 155° | 0.00 |
| 2 | C1-C2-N3-C4 173°; C2-N3-C4-C5 19°; C7-C8-N9-H20 156° | 0.10 |
| 3 | C1-C2-N3-C4 -65°; C2-N3-C4-C5 158°; C7-C8-N9-H20 154° | 0.48 |
| 4 | C1-C2-N3-C4 -65°; C2-N3-C4-C5 -24°; C7-C8-N9-H20 -27° | 0.57 |
| 5 | C1-C2-N3-C4 89°; C2-N3-C4-C5 -16°; C7-C8-N9-H20 -155° | 1.02 |

CCc1cccc(NC)c1

| conformer | shape | energy above the lowest (kcal/mol) |
| --- | --- | --- |
| 1 | C1-C2-C3-C4 -90°; C6-C7-N8-C9 -164° | 0.00 |
| 2 | C1-C2-C3-C4 95°; C6-C7-N8-C9 -165° | 0.01 |
| 3 | C1-C2-C3-C4 -89°; C6-C7-N8-C9 -18° | 0.02 |
| 4 | C1-C2-C3-C4 -89°; C6-C7-N8-C9 18° | 0.03 |

CCc1cccc(NCC(=O)O)c1

| conformer | shape | energy above the lowest (kcal/mol) |
| --- | --- | --- |
| 1 | C1-C2-C3-C4 -89°; C6-C7-N8-C9 -20°; C7-N8-C9-C10 -162°; N8-C9-C10-O11 11°; C9-C10-O12-H25 -178° | 0.00 |
| 2 | C1-C2-C3-C4 -90°; C6-C7-N8-C9 -162°; C7-N8-C9-C10 162°; N8-C9-C10-O11 -11°; C9-C10-O12-H25 178° | 0.02 |
| 3 | C1-C2-C3-C4 102°; C6-C7-N8-C9 -155°; C7-N8-C9-C10 -90°; N8-C9-C10-O11 165°; C9-C10-O12-H25 4° | 0.82 |
| 4 | C1-C2-C3-C4 -88°; C6-C7-N8-C9 -26°; C7-N8-C9-C10 90°; N8-C9-C10-O11 -165°; C9-C10-O12-H25 -4° | 1.00 |
| 5 | C1-C2-C3-C4 -81°; C6-C7-N8-C9 -21°; C7-N8-C9-C10 -64°; N8-C9-C10-O11 -23°; C9-C10-O12-H25 177° | 1.03 |